## Reaction enthalpies from bond strengths (calculated, gas phase, 298.15 K, bond dissociation enthalpies in kcal/mol, ±0.5 kcal/mol)

ON=CC1CCNCC1 + Cl → ON=CC1CCNC(Cl)C1 + [H][H]
Broken: C-H in ON=CC1CCNCC1 92.9, Cl-H in Cl 103.0
Formed: C-Cl in ON=CC1CCNC(Cl)C1 84.3, H-H in [H][H] 104.1
ΔH = 195.9 - 188.4 = 7.5 kcal/mol